## Computed bonds broken and formed (isolated molecules, 298.15 K, bond dissociation enthalpies in kJ/mol, machine-learned potential, ±2 kJ/mol)

NCNC(=O)C(N)N + BrBr → NCNC(=O)C(N)Br + NBr; broken C-N in NCNC(=O)C(N)N 326.7, Br-Br in BrBr 192.5; formed C-Br in NCNC(=O)C(N)Br 246.0, N-Br in NBr 217.8; ΔH 519.2 - 463.8 = 55.4 kJ/mol